## Proton affinities of CCc1ccc(C2CC2)c(C(C)=O)c1 (computed, isolated molecules, 298.15 K, ±2 kJ/mol)

ion formed	atom	proton affinity (kJ/mol)
CCc1ccc(C2CC2)c(C(C)=[OH+])c1	O	907